# Torsional energies (computed, isolated molecules, the rest relaxed at each angle, atoms numbered as in the SMILES, hydrogens last, ±0.1 kcal/mol)

## C=C(C)[C@@H]1CC=CC(=O)C1

| C1-C2-C4-C5 angle (degrees) | energy (kcal/mol) |
| --- | --- |
| 0 | 0.3 |
| 60 | 1.3 |
| 120 | 0.1 |
| 180 | 3.2 |
| 240 | 0.0 |
| 300 | 2.7 |

## CC#C/C(C)=C/S

| C4-C6-S7-H15 angle (degrees) | energy (kcal/mol) |
| --- | --- |
| 0 | 1.0 |
| 60 | 1.9 |
| 120 | 1.2 |
| 180 | 0.0 |
| 240 | 1.2 |
| 300 | 1.9 |